Relaxed molecules, computed positions (Å). Atoms in the order of the SMILES, hydrogens last

C=C[C@@H](O/C=C/N(C)C)c1cccs1:

Angles: C1–C2–C3 125°, C2–C3–O4 108°, C2–C3–C10 111°, O4–C3–C10 112°, C3–O4–C5 113°, O4–C5–C6 119°, C5–C6–N7 126°, C6–N7–C8 116°, C6–N7–C9 114°, C8–N7–C9 113°, C3–C10–C11 128°, C3–C10–S14 121°, C11–C10–S14 111°, C10–C11–C12 113°, C11–C12–C13 112°, C12–C13–S14 112°, C10–S14–C13 92°

29
C=C[C@@H](O/C=C/N(C)C)c1cccs1
C 2.231 1.018 3.012
C 1.696 -0.168 2.737
C 0.794 -0.447 1.570
O 0.598 0.765 0.856
C -0.348 0.666 -0.143
C -1.346 1.557 -0.185
N -2.385 1.592 -1.112
C -2.297 0.629 -2.184
C -2.718 2.928 -1.572
C 1.351 -1.536 0.695
C 0.782 -2.741 0.391
C 1.587 -3.530 -0.476
C 2.749 -2.897 -0.816
S 2.874 -1.356 -0.081
H 2.030 1.877 2.390
H 2.882 1.142 3.866
H 1.907 -1.030 3.359
H -0.175 -0.803 1.944
H -0.207 -0.135 -0.857
H -1.385 2.328 0.574
H -1.410 0.785 -2.815
H -2.250 -0.377 -1.772
H -3.186 0.708 -2.806
H -3.670 2.899 -2.101
H -2.819 3.592 -0.715
H -1.955 3.341 -2.243
H -0.180 -3.045 0.777
H 1.317 -4.512 -0.832
H 3.534 -3.254 -1.460

Cc1ccc(CC[N+](C)(C)[O-])cc1:

Angles: C1–C2–C3 121°, C1–C2–C13 121°, C3–C2–C13 118°, C2–C3–C4 121°, C3–C4–C5 121°, C4–C5–C6 122°, C4–C5–C12 118°, C6–C5–C12 120°, C5–C6–C7 110°, C6–C7–N8 112°, C7–N8–C9 108°, C7–N8–C10 111°, C7–N8–O11 110°, C9–N8–C10 109°, C9–N8–O11 109°, C10–N8–O11 110°, C5–C12–C13 121°, C2–C13–C12 121°

30
Cc1ccc(CC[N+](C)(C)[O-])cc1
C -4.868 -1.066 0.350
C -3.439 -0.608 0.436
C -3.068 0.681 0.070
C -1.741 1.098 0.157
C -0.751 0.235 0.614
C 0.693 0.654 0.674
C 1.450 0.088 -0.514
N 2.938 0.130 -0.317
C 3.579 -0.518 -1.486
C 3.414 1.533 -0.220
O 3.284 -0.549 0.816
C -1.122 -1.059 0.986
C -2.443 -1.472 0.898
H -4.954 -1.963 -0.261
H -5.499 -0.296 -0.088
H -5.264 -1.303 1.338
H -3.823 1.371 -0.286
H -1.478 2.108 -0.131
H 0.754 1.743 0.689
H 1.178 0.266 1.570
H 1.202 0.611 -1.440
H 1.222 -0.969 -0.625
H 3.215 -1.539 -1.521
H 3.338 0.017 -2.405
H 4.647 -0.518 -1.299
H 2.998 1.957 0.684
H 4.495 1.491 -0.133
H 3.115 2.102 -1.100
H -0.365 -1.743 1.351
H -2.708 -2.479 1.195